# Vibrations (computed, gas phase, harmonic)

## FC(F)(F)/C=C\c1cc[nH]c1, C7H6F3N

Harmonic vibrations (cm^-1): 26, 66, 116, 166, 217, 320, 322, 485, 518, 525, 581, 582, 637, 640, 666, 715, 735, 770, 814, 862, 863, 904, 979, 996, 1086, 1103, 1162, 1164, 1175, 1242, 1251, 1292, 1340, 1412, 1460, 1482, 1534, 1602, 1698, 3158, 3219, 3248, 3280, 3298, 3685
Zero-point energy: 76.3 kcal/mol
Entropy at 298.15 K (vibrations below 60 cm^-1 counted as 60): 403.2 J/(mol K)
Rotational constants (GHz): 2.794, 0.640, 0.573

## CS(=O)(=O)C1CCCC1, C6H12O2S

Harmonic vibrations (cm^-1): 51, 74, 169, 198, 232, 266, 298, 321, 381, 506, 509, 549, 622, 695, 780, 842, 887, 923, 929, 932, 949, 971, 980, 1036, 1055, 1101, 1150, 1178, 1201, 1241, 1265, 1290, 1304, 1329, 1349, 1352, 1357, 1363, 1376, 1463, 1464, 1491, 1498, 1499, 1518, 3042, 3055, 3059, 3062, 3066, 3087, 3108, 3113, 3117, 3126, 3168, 3175
Zero-point energy: 113.1 kcal/mol
Entropy at 298.15 K (vibrations below 60 cm^-1 counted as 60): 397.1 J/(mol K)
Rotational constants (GHz): 2.676, 1.064, 0.953